## Reaction enthalpies from bond strengths (calculated, gas phase, 298.15 K, bond dissociation enthalpies in kJ/mol, ±1.8 kJ/mol)

N#CCN1C=CC=CC1 + hydrogen chloride (Cl) → ClN1C=CC=CC1 + acetonitrile (CC#N); broken N-C in N#CCN1C=CC=CC1 218, Cl-H in hydrogen chloride (Cl) 431; formed N-Cl in ClN1C=CC=CC1 145, C-H in acetonitrile (CC#N) 403; ΔH 649 - 548 = 101 kJ/mol

O=C1NCC1O + hydrogen ([H][H]) → water (O) + O=C1CCN1; broken O-C in O=C1NCC1O 395, H-H in hydrogen ([H][H]) 435; formed O-H in water (O) 496, C-H in O=C1CCN1 423; ΔH 830 - 919 = -89 kJ/mol

C1=C(C2CC2)C1 + hydrogen bromide (Br) → BrC1C=C1C1CC1 + hydrogen ([H][H]); broken C-H in C1=C(C2CC2)C1 406, Br-H in hydrogen bromide (Br) 365; formed C-Br in BrC1C=C1C1CC1 312, H-H in hydrogen ([H][H]) 435; ΔH 771 - 747 = 24 kJ/mol